# Isomers, calculated (gas phase, 298.15 K)

## C10H9F4N4O3P (±1.3 kJ/mol)

{"isomer": "C[P@](CC(F)(F)F)[C@H](O/C=N/OC#N)c1c(F)n[nH]c1C=O", "delta_h_relative_to_the_lowest_isomer_listed_kj_per_mol": 0}
{"isomer": "C[P@](CC(F)(F)F)[C@@H](O/C=N/OC#N)c1c(F)n[nH]c1C=O", "delta_h_relative_to_the_lowest_isomer_listed_kj_per_mol": 2}
{"isomer": "C[P@](CC(F)(F)F)[C@H](O/C=N\\OC#N)c1c(F)n[nH]c1C=O", "delta_h_relative_to_the_lowest_isomer_listed_kj_per_mol": 6}
{"isomer": "C[P@](CC(F)(F)F)[C@@H](O/C=N\\OC#N)c1c(F)n[nH]c1C=O", "delta_h_relative_to_the_lowest_isomer_listed_kj_per_mol": 2}

## C10H19NO (±0.9 kJ/mol)

{"isomer": "CN[C@H]1CC[C@H]2CCOC[C@H]2C1", "delta_h_relative_to_the_lowest_isomer_listed_kj_per_mol": 28}
{"isomer": "CN[C@H]1CC[C@@H]2CCOC[C@@H]2C1", "delta_h_relative_to_the_lowest_isomer_listed_kj_per_mol": 10}
{"isomer": "CN[C@H]1CC[C@H]2CCOC[C@@H]2C1", "delta_h_relative_to_the_lowest_isomer_listed_kj_per_mol": 1}
{"isomer": "CN[C@H]1CC[C@@H]2CCOC[C@H]2C1", "delta_h_relative_to_the_lowest_isomer_listed_kj_per_mol": 0}

## C7H14N2O (±0.8 kJ/mol)

{"isomer": "NC[C@H]1CCC[C@H](C=O)N1", "delta_h_relative_to_the_lowest_isomer_listed_kj_per_mol": 6}
{"isomer": "NC[C@H]1CCC[C@@H](C=O)N1", "delta_h_relative_to_the_lowest_isomer_listed_kj_per_mol": 0}

## C12H13N3 (±3 kJ/mol)

{"isomer": "CC#C[C@](N)(C#N)Cc1ccc(N)cc1", "delta_h_relative_to_the_lowest_isomer_listed_kj_per_mol": 5}
{"isomer": "C#CC[C@](N)(C#N)Cc1ccc(N)cc1", "delta_h_relative_to_the_lowest_isomer_listed_kj_per_mol": 0}

## C19H28N2O2 (±1.4 kJ/mol)

{"isomer": "COc1ccccc1C(=O)N[C@H]1CC[C@@H]2CNCCCC[C@H]2C1", "delta_h_relative_to_the_lowest_isomer_listed_kj_per_mol": 1}
{"isomer": "COc1ccccc1C(=O)N[C@H]1CC[C@H]2CNCCCC[C@@H]2C1", "delta_h_relative_to_the_lowest_isomer_listed_kj_per_mol": 11}
{"isomer": "COc1ccccc1C(=O)N[C@H]1CC[C@H]2CNCCCC[C@H]2C1", "delta_h_relative_to_the_lowest_isomer_listed_kj_per_mol": 11}
{"isomer": "COc1ccccc1C(=O)N[C@H]1CC[C@@H]2CNCCCC[C@@H]2C1", "delta_h_relative_to_the_lowest_isomer_listed_kj_per_mol": 0}

## C15H18Br2N4O3 (±1.4 kJ/mol)

{"isomer": "COC(=O)c1cc(Br)cc(Br)c1C(=O)N[C@H]1CCN[C@H]2CNN[C@@H]21", "delta_h_relative_to_the_lowest_isomer_listed_kj_per_mol": 23}
{"isomer": "COC(=O)c1cc(Br)cc(Br)c1C(=O)N[C@H]1CCN[C@@H]2CNN[C@H]21", "delta_h_relative_to_the_lowest_isomer_listed_kj_per_mol": 19}
{"isomer": "COC(=O)c1cc(Br)cc(Br)c1C(=O)N[C@H]1CCN[C@@H]2CNN[C@@H]21", "delta_h_relative_to_the_lowest_isomer_listed_kj_per_mol": 18}
{"isomer": "COC(=O)c1cc(Br)cc(Br)c1C(=O)N[C@H]1CCN[C@H]2CNN[C@H]21", "delta_h_relative_to_the_lowest_isomer_listed_kj_per_mol": 0}